Bond strengths, computed (gas phase, 298.15 K, some bonds left out, ±1.9 kJ/mol):

COCC(=O)CS

bond,radicals formed,bond dissociation enthalpy (kJ/mol)
C-O,[CH3] + [O]CC(=O)CS,347
C-O,C[O] + [CH2]C(=O)CS,327
C-C,[CH2]OC + O=[C]CS,332
C-C,COC[C]=O + [CH2]S,322
C-S,[CH2]C(=O)COC + [SH],282
C-H,[CH2]OCC(=O)CS + [H],406
C-H,CO[CH]C(=O)CS + [H],352
C-H,COCC(=O)[CH]S + [H],337
S-H,COCC(=O)C[S] + [H],365

CSc1ccc(O)s1

bond,radicals formed,bond dissociation enthalpy (kJ/mol)
C-S,[CH3] + Oc1ccc([S])s1,247
C-S,C[S] + Oc1cc[c]s1,384
C-O,CSc1cc[c]s1 + [OH],460
C-H,[CH2]Sc1ccc(O)s1 + [H],397
C-H,CSc1[c]cc(O)s1 + [H],484
C-H,CSc1c[c]c(O)s1 + [H],486
O-H,CSc1ccc([O])s1 + [H],281

O=[N+]([O-])CSCO

bond,radicals formed,bond dissociation enthalpy (kJ/mol)
C-S,[CH2][N+](=O)[O-] + OC[S],308
C-S,O=[N+]([O-])C[S] + [CH2]O,314
C-O,[CH2]SC[N+](=O)[O-] + [OH],379
C-H,O=[N+]([O-])[CH]SCO + [H],374
C-H,O=[N+]([O-])CS[CH]O + [H],380
O-H,[O]CSC[N+](=O)[O-] + [H],447
C-N,O=[N+][O-] + [CH2]SCO,224

C=CC1CCC=CC1S

bond,radicals formed,bond dissociation enthalpy (kJ/mol)
C-C,[CH]=C + SC1[CH]CCC=C1,410
C-S,C=CC1[CH]C=CCC1 + [SH],249
C-H,[CH]=CC1CCC=CC1S + [H],465
C-H,C=[C]C1CCC=CC1S + [H],451
C-H,C=C[C]1CCC=CC1S + [H],348
C-H,C=CC1[CH]CC=CC1S + [H],415
C-H,C=CC1C[CH]C=CC1S + [H],349
C-H,C=CC1CC[C]=CC1S + [H],459
C-H,C=CC1CCC=[C]C1S + [H],461
C-H,C=CC1CCC=C[C]1S + [H],336
S-H,C=CC1CCC=CC1[S] + [H],362

CSC1CCN(Cl)C1

bond,radicals formed,bond dissociation enthalpy (kJ/mol)
C-S,[CH3] + [S]C1CCN(Cl)C1,312
C-S,C[S] + ClN1C[CH]CC1,296
Cl-N,CSC1CC[N]C1 + [Cl],233
C-H,[CH2]SC1CCN(Cl)C1 + [H],393
C-H,CS[C]1CCN(Cl)C1 + [H],382
C-H,CSC1[CH]CN(Cl)C1 + [H],409

C=Cc1cc(C=O)no1

bond,radicals formed,bond dissociation enthalpy (kJ/mol)
C-C,[CH]=C + O=Cc1c[c]on1,525
C-C,C=Cc1c[c]no1 + [CH]=O,423
C-H,[CH]=Cc1cc(C=O)no1 + [H],473
C-H,C=[C]c1cc(C=O)no1 + [H],444
C-H,C=Cc1[c]c(C=O)no1 + [H],514
C-H,C=Cc1cc([C]=O)no1 + [H],389

O=CC1CNC1=O

bond,radicals formed,bond dissociation enthalpy (kJ/mol)
C-C,[CH]=O + O=C1[CH]CN1,349
C-H,O=[C]C1CNC1=O + [H],380
C-H,O=C[C]1CNC1=O + [H],394
C-H,O=CC1[CH]NC1=O + [H],415
N-H,O=CC1C[N]C1=O + [H],454